Computed electron affinities of radicals (isolated molecules, 298.15 K, from a machine-learned potential, ±0.4 kcal/mol)

radical,anion,electron affinity (kcal/mol)
Cc1ccc([O])s1,Cc1ccc([O-])s1,43.8